Conformers, calculated (isolated molecules, atoms numbered as in the SMILES, hydrogens last, from a machine-learned potential, ±0.1 kcal/mol):

C#CCN(C)C(C)=O

{"conformer": "1", "shape": "C2-C3-N4-C5 63°; C3-N4-C6-C7 173°", "relative_energy_kcal_per_mol": 0.00}
{"conformer": "2", "shape": "C2-C3-N4-C5 75°; C3-N4-C6-C7 -13°", "relative_energy_kcal_per_mol": 0.10}

COCCC(=O)/C=C/c1ccc([N+](=O)[O-])cc1

{"conformer": "1", "shape": "C1-O2-C3-C4 -176°; O2-C3-C4-C5 69°; C3-C4-C5-O6 78°; C4-C5-C7-C8 14°; C7-C8-C9-C10 -175°", "relative_energy_kcal_per_mol": 0.00}
{"conformer": "2", "shape": "C1-O2-C3-C4 180°; O2-C3-C4-C5 -179°; C3-C4-C5-O6 -1°; C4-C5-C7-C8 0°; C7-C8-C9-C10 -5°", "relative_energy_kcal_per_mol": 0.09}
{"conformer": "3", "shape": "C1-O2-C3-C4 -178°; O2-C3-C4-C5 64°; C3-C4-C5-O6 92°; C4-C5-C7-C8 -175°; C7-C8-C9-C10 -168°", "relative_energy_kcal_per_mol": 0.10}
{"conformer": "4", "shape": "C1-O2-C3-C4 -180°; O2-C3-C4-C5 -179°; C3-C4-C5-O6 0°; C4-C5-C7-C8 178°; C7-C8-C9-C10 -6°", "relative_energy_kcal_per_mol": 0.11}
{"conformer": "5", "shape": "C1-O2-C3-C4 -172°; O2-C3-C4-C5 72°; C3-C4-C5-O6 33°; C4-C5-C7-C8 2°; C7-C8-C9-C10 -170°", "relative_energy_kcal_per_mol": 0.65}

OCC[C@@H](Cl)c1ccco1

{"conformer": "1", "shape": "H11-O1-C2-C3 -172°; O1-C2-C3-C4 60°; C2-C3-C4-Cl5 64°; C3-C4-C6-C7 133°", "relative_energy_kcal_per_mol": 0.00}
{"conformer": "2", "shape": "H11-O1-C2-C3 177°; O1-C2-C3-C4 -61°; C2-C3-C4-Cl5 177°; C3-C4-C6-C7 131°", "relative_energy_kcal_per_mol": 0.11}
{"conformer": "3", "shape": "H11-O1-C2-C3 -70°; O1-C2-C3-C4 -60°; C2-C3-C4-Cl5 173°; C3-C4-C6-C7 130°", "relative_energy_kcal_per_mol": 0.54}
{"conformer": "4", "shape": "H11-O1-C2-C3 71°; O1-C2-C3-C4 59°; C2-C3-C4-Cl5 67°; C3-C4-C6-C7 133°", "relative_energy_kcal_per_mol": 0.73}
{"conformer": "5", "shape": "H11-O1-C2-C3 -174°; O1-C2-C3-C4 60°; C2-C3-C4-Cl5 65°; C3-C4-C6-C7 -114°", "relative_energy_kcal_per_mol": 0.93}

Cc1ccc(CSC(=O)Cc2ccncc2)cc1

{"conformer": "1", "shape": "C4-C5-C6-S7 -97°; C5-C6-S7-C8 74°; C6-S7-C8-O9 26°; S7-C8-C10-C11 94°; C8-C10-C11-C12 90°", "relative_energy_kcal_per_mol": 0.00}
{"conformer": "2", "shape": "C4-C5-C6-S7 -97°; C5-C6-S7-C8 75°; C6-S7-C8-O9 26°; S7-C8-C10-C11 94°; C8-C10-C11-C12 -85°", "relative_energy_kcal_per_mol": 0.43}
{"conformer": "3", "shape": "C4-C5-C6-S7 90°; C5-C6-S7-C8 -92°; C6-S7-C8-O9 1°; S7-C8-C10-C11 102°; C8-C10-C11-C12 70°", "relative_energy_kcal_per_mol": 0.79}
{"conformer": "4", "shape": "C4-C5-C6-S7 71°; C5-C6-S7-C8 75°; C6-S7-C8-O9 14°; S7-C8-C10-C11 102°; C8-C10-C11-C12 -28°", "relative_energy_kcal_per_mol": 1.12}
{"conformer": "5", "shape": "C4-C5-C6-S7 -87°; C5-C6-S7-C8 174°; C6-S7-C8-O9 2°; S7-C8-C10-C11 96°; C8-C10-C11-C12 -109°", "relative_energy_kcal_per_mol": 1.45}

NC(=O)c1cccc2cc(C3CC3)[nH]c12

{"conformer": "1", "shape": "H16-N1-C2-O3 -164°; N1-C2-C4-C5 6°; C9-C10-C11-C12 -147°; hydrogen bond N14-H···O3 2.07 Å", "relative_energy_kcal_per_mol": 0.00}
{"conformer": "2", "shape": "H16-N1-C2-O3 164°; N1-C2-C4-C5 -5°; C9-C10-C11-C12 19°; hydrogen bond N14-H···O3 2.10 Å", "relative_energy_kcal_per_mol": 0.12}
{"conformer": "3", "shape": "H16-N1-C2-O3 -9°; N1-C2-C4-C5 7°; C9-C10-C11-C12 34°; hydrogen bond N14-H···O3 2.10 Å", "relative_energy_kcal_per_mol": 0.55}
{"conformer": "4", "shape": "H16-N1-C2-O3 149°; N1-C2-C4-C5 154°; C9-C10-C11-C12 -93°", "relative_energy_kcal_per_mol": 4.68}

CCCOCOCc1ccncc1

{"conformer": "1", "shape": "C1-C2-C3-O4 -63°; C2-C3-O4-C5 -176°; C3-O4-C5-O6 -72°; O4-C5-O6-C7 -65°; C5-O6-C7-C8 98°", "relative_energy_kcal_per_mol": 0.00}
{"conformer": "2", "shape": "C1-C2-C3-O4 -63°; C2-C3-O4-C5 177°; C3-O4-C5-O6 -67°; O4-C5-O6-C7 -59°; C5-O6-C7-C8 -65°", "relative_energy_kcal_per_mol": 0.36}
{"conformer": "3", "shape": "C1-C2-C3-O4 63°; C2-C3-O4-C5 -175°; C3-O4-C5-O6 -66°; O4-C5-O6-C7 -64°; C5-O6-C7-C8 -178°", "relative_energy_kcal_per_mol": 0.47}
{"conformer": "4", "shape": "C1-C2-C3-O4 63°; C2-C3-O4-C5 -174°; C3-O4-C5-O6 -66°; O4-C5-O6-C7 -63°; C5-O6-C7-C8 -172°", "relative_energy_kcal_per_mol": 0.51}
{"conformer": "5", "shape": "C1-C2-C3-O4 178°; C2-C3-O4-C5 180°; C3-O4-C5-O6 -69°; O4-C5-O6-C7 -65°; C5-O6-C7-C8 -70°", "relative_energy_kcal_per_mol": 0.69}